Bonds broken and formed, computed (isolated molecules, 298.15 K, bond dissociation enthalpies in kcal/mol, ±0.5 kcal/mol)

OCCC=CC=NC(F)F + Cl (hydrogen chloride) -> OCCCl + C=CC=NC(F)F
Broken: C-C in OCCC=CC=NC(F)F 103.3, Cl-H in Cl (hydrogen chloride) 103.0
Formed: C-Cl in OCCCl 86.0, C-H in C=CC=NC(F)F 112.0
ΔH = 206.3 - 198.0 = 8.3 kcal/mol

OCN=CC=CB(O)O + O (water) -> OC=NCO + C=CB(O)O
Broken: C-C in OCN=CC=CB(O)O 103.9, O-H in O (water) 118.6
Formed: C-O in OC=NCO 107.9, C-H in C=CB(O)O 108.0
ΔH = 222.5 - 215.9 = 6.6 kcal/mol